Vibrations (calculated, isolated molecules, harmonic)

**CP(C)[C@]12CCC[C@H]1CCN(CCc1ncon1)C2, C14H24N3OP**

Vibrational wavenumbers, cm⁻¹: 25, 43, 59, 72, 75, 81, 133, 164, 175, 196, 213, 225, 244, 247, 256, 275, 288, 307, 340, 368, 386, 398, 415, 457, 512, 545, 605, 624, 653, 674, 686, 703, 721, 743, 796, 811, 830, 841, 874, 878, 894, 904, 909, 916, 928, 938, 965, 969, 974, 976, 997, 1006, 1048, 1057, 1061, 1071, 1074, 1084, 1116, 1154, 1159, 1168, 1186, 1213, 1232, 1241, 1265, 1270, 1272, 1299, 1303, 1315, 1322, 1326, 1329, 1335, 1340, 1351, 1359, 1368, 1381, 1392, 1405, 1418, 1433, 1458, 1462, 1474, 1477, 1487, 1488, 1492, 1493, 1496, 1502, 1513, 1524, 1537, 1610, 2885, 2907, 2927, 3023, 3024, 3026, 3028, 3041, 3046, 3053, 3063, 3070, 3072, 3082, 3083, 3092, 3098, 3106, 3112, 3112, 3132, 3132, 3137, 3276
Zero-point energy: 234.7 kcal/mol
Entropy at 298.15 K (vibrations below 60 cm^-1 counted as 60): 581.7 J/(mol K)
Rotational constants (GHz): 0.588, 0.253, 0.215

**CP(C)[C@]12CCC[C@@H]1CCN(CCc1ncon1)C2, C14H24N3OP**

Vibrational wavenumbers, cm⁻¹: 22, 32, 57, 73, 99, 129, 155, 182, 196, 211, 230, 242, 258, 268, 274, 288, 304, 314, 345, 372, 387, 416, 439, 476, 506, 527, 565, 624, 628, 664, 686, 692, 715, 723, 769, 800, 826, 837, 877, 898, 904, 905, 910, 914, 923, 944, 966, 968, 977, 983, 996, 1002, 1022, 1044, 1065, 1080, 1099, 1119, 1147, 1152, 1155, 1170, 1180, 1208, 1220, 1233, 1242, 1272, 1286, 1289, 1300, 1305, 1314, 1321, 1328, 1329, 1332, 1348, 1358, 1365, 1371, 1398, 1409, 1422, 1434, 1464, 1468, 1476, 1477, 1480, 1485, 1494, 1498, 1504, 1510, 1513, 1522, 1536, 1610, 2881, 2898, 2943, 2949, 3021, 3023, 3030, 3042, 3052, 3055, 3067, 3079, 3082, 3086, 3091, 3095, 3096, 3105, 3107, 3116, 3116, 3139, 3154, 3275
Zero-point energy: 235.0 kcal/mol
Entropy at 298.15 K (vibrations below 60 cm^-1 counted as 60): 568.5 J/(mol K)
Rotational constants (GHz): 0.623, 0.244, 0.213

**CP(C)[C@]12CCC[C@@H]1CNCC2, C10H20NP**

Vibrational wavenumbers, cm⁻¹: 65, 130, 176, 191, 216, 229, 248, 258, 273, 296, 298, 331, 366, 400, 442, 472, 493, 548, 605, 663, 693, 717, 767, 796, 818, 835, 872, 886, 902, 906, 913, 939, 967, 978, 984, 1019, 1065, 1084, 1103, 1120, 1143, 1162, 1173, 1205, 1208, 1221, 1244, 1284, 1291, 1301, 1313, 1320, 1329, 1330, 1339, 1356, 1372, 1392, 1436, 1467, 1468, 1476, 1479, 1486, 1499, 1499, 1506, 1510, 1514, 1523, 2960, 2975, 2988, 3023, 3025, 3029, 3034, 3048, 3067, 3069, 3075, 3078, 3092, 3095, 3108, 3111, 3116, 3132, 3142, 3537
Zero-point energy: 182.4 kcal/mol
Entropy at 298.15 K (vibrations below 60 cm^-1 counted as 60): 445.2 J/(mol K)
Rotational constants (GHz): 1.050, 0.841, 0.626

**CP(C)[C@]12CCCC[C@]1(/N=C/c1cnccc1Cl)CCCNCC2, C19H29ClN3P**

Vibrational wavenumbers, cm⁻¹: 6, 37, 48, 59, 76, 116, 124, 125, 150, 158, 162, 186, 216, 220, 228, 238, 251, 258, 269, 282, 294, 302, 316, 327, 336, 346, 351, 391, 407, 417, 448, 454, 484, 489, 510, 522, 549, 596, 606, 619, 667, 689, 718, 723, 730, 744, 749, 786, 811, 818, 830, 841, 854, 865, 873, 876, 890, 900, 918, 928, 959, 962, 971, 977, 988, 1001, 1004, 1025, 1039, 1058, 1069, 1073, 1093, 1102, 1113, 1122, 1139, 1152, 1178, 1192, 1198, 1212, 1217, 1230, 1256, 1268, 1271, 1278, 1292, 1311, 1314, 1320, 1321, 1331, 1339, 1360, 1365, 1371, 1381, 1384, 1390, 1392, 1397, 1400, 1414, 1435, 1467, 1469, 1475, 1478, 1481, 1488, 1490, 1492, 1493, 1499, 1502, 1503, 1513, 1518, 1535, 1596, 1622, 1682, 3011, 3015, 3023, 3025, 3029, 3032, 3035, 3036, 3038, 3041, 3049, 3058, 3062, 3063, 3072, 3073, 3085, 3087, 3098, 3112, 3113, 3115, 3125, 3133, 3149, 3184, 3190, 3219, 3540
Zero-point energy: 287.3 kcal/mol
Entropy at 298.15 K (vibrations below 60 cm^-1 counted as 60): 664.2 J/(mol K)
Rotational constants (GHz): 0.361, 0.125, 0.118